Calculated positions (Å), relaxed molecules. Atoms in no particular order

H1: at (0.911, -0.996, 1.779)
C2: at (-1.809, -1.904, 0.834)
C3: at (-1.391, 1.364, -0.573)
H4: at (-1.743, 2.087, 0.162)
C5: at (2.485, -1.787, -0.255)
O6: at (-0.799, 3.341, -1.727)
H7: at (1.970, 0.406, 1.986)
H8: at (-0.185, 3.685, -2.388)
C9: at (-0.472, 2.046, -1.549)
H10: at (-2.486, -2.454, 1.472)
C11: at (2.152, -0.548, 0.090)
H12: at (-2.259, 1.008, -1.133)
H13: at (2.480, 0.248, -0.569)
H14: at (-0.255, -0.445, -0.650)
O15: at (0.434, 1.521, -2.142)
O16: at (0.330, 0.795, 0.901)
Br17: at (1.987, -3.329, 0.717)
C18: at (-1.634, -0.590, 0.969)
H19: at (-1.273, -2.462, 0.078)
C20: at (-0.699, 0.204, 0.110)
C21: at (1.342, -0.128, 1.275)
H22: at (3.072, -2.025, -1.127)
H23: at (-2.159, -0.039, 1.742)

Bonds of each atom but hydrogen, with their lengths:
C2: H10 1.081, C18 1.332, H19 1.082
C3: H4 1.089, C9 1.504, H12 1.093, C20 1.514
C5: C11 1.329, Br17 1.890, H22 1.078
O6: H8 0.966, C9 1.347
C9: C3 1.504, O6 1.347, O15 1.203
C11: C5 1.329, H13 1.084, C21 1.496
O15: C9 1.203
O16: C20 1.426, C21 1.420
Br17: C5 1.890
C18: C2 1.332, C20 1.498, H23 1.085
C20: C3 1.514, H14 1.094, O16 1.426, C18 1.498
C21: H1 1.092, H7 1.089, C11 1.496, O16 1.420

Double bonds: C2=C18, C5=C11, C9=O15

SMILES: C=C[C@@H](CC(=O)O)OC/C=C\Br

Atoms in the order of the SMILES: C2, C18, C20, C3, C9, O15, O6, O16, C21, C11, C5, Br17


C1: at (0.106, 0.022, 0.378)
H2: at (-1.690, 1.892, -0.595)
H3: at (2.972, -0.629, -2.503)
H4: at (2.447, 0.542, -3.752)
H5: at (-0.861, 0.663, 2.889)
H6: at (0.471, 2.107, 0.559)
C7: at (-1.314, -3.393, 0.186)
C8: at (-0.431, -2.399, 0.022)
C9: at (-1.637, 1.853, 0.491)
H10: at (0.510, -2.592, -0.472)
H11: at (-1.649, -0.916, 0.999)
O12: at (2.255, -0.940, -0.134)
H13: at (-2.413, 1.183, 0.862)
H14: at (0.855, 1.049, 2.781)
S15: at (1.736, 1.204, -1.613)
C16: at (2.153, -0.017, -2.868)
H17: at (-0.338, 2.350, 2.871)
H18: at (-2.257, -3.226, 0.689)
C19: at (-0.255, 1.385, 0.936)
C20: at (1.404, -0.109, -0.317)
H21: at (-1.839, 2.846, 0.889)
C22: at (-0.693, -1.056, 0.506)
H23: at (-1.111, -4.390, -0.177)
C24: at (-0.139, 1.360, 2.462)
O25: at (0.450, 1.824, -2.016)
H26: at (1.267, -0.613, -3.074)

Bonds of each atom but hydrogen, with their lengths:
C1: C19 1.516, C20 1.478, C22 1.348
C7: C8 1.340, H18 1.082, H23 1.080
C8: C7 1.340, H10 1.080, C22 1.451
C9: H2 1.088, H13 1.090, C19 1.525, H21 1.089
O12: C20 1.203
S15: C16 1.800, C20 1.875, O25 1.483
C16: H3 1.086, H4 1.086, S15 1.800, H26 1.087
C19: C1 1.516, H6 1.091, C9 1.525, C24 1.531
C20: C1 1.478, O12 1.203, S15 1.875
C22: C1 1.348, C8 1.451, H11 1.085
C24: H5 1.091, H14 1.089, H17 1.089, C19 1.531
O25: S15 1.483

Double bonds: C1=C22, C7=C8, O12=C20, S15=O25

SMILES: C=C/C=C(\C(=O)[S@@](C)=O)C(C)C

Atoms in the order of the SMILES: C7, C8, C22, C1, C20, O12, S15, C16, O25, C19, C24, C9


H1: at (1.496, 0.496, 1.526)
C2: at (-0.981, 0.516, 0.229)
C3: at (-0.507, -0.799, -0.361)
H4: at (1.713, 2.701, -0.162)
H5: at (-1.099, -2.858, -0.561)
H6: at (-0.362, 1.919, -1.287)
H7: at (1.780, 1.005, -0.608)
H8: at (-1.758, -2.042, 0.864)
N9: at (1.568, -1.892, -0.509)
O10: at (0.712, -1.154, 0.344)
H11: at (-0.953, 0.428, 1.317)
C12: at (-1.508, -1.921, -0.189)
O13: at (1.596, 1.443, 1.406)
H14: at (-2.420, -1.698, -0.741)
C15: at (1.288, 1.722, 0.054)
C16: at (-0.211, 1.758, -0.216)
H17: at (-0.635, 2.620, 0.299)
O18: at (2.550, -2.203, 0.053)
H19: at (-2.031, 0.640, -0.043)
H20: at (-0.242, -0.680, -1.414)

Bonds of each atom but hydrogen, with their lengths:
C2: C3 1.517, H11 1.092, C16 1.528, H19 1.092
C3: C2 1.517, O10 1.452, C12 1.513, H20 1.092
N9: O10 1.416, O18 1.173
O10: C3 1.452, N9 1.416
C12: C3 1.513, H5 1.088, H8 1.089, H14 1.089
O13: H1 0.960, C15 1.414
C15: H4 1.089, H7 1.093, O13 1.414, C16 1.524
C16: C2 1.528, H6 1.094, C15 1.524, H17 1.090
O18: N9 1.173

Double bond: N9=O18

SMILES: C[C@@H](CCCO)ON=O

Atoms in the order of the SMILES: C12, C3, C2, C16, C15, O13, O10, N9, O18